A relaxed molecule: computed positions (Å); atoms in the order of the SMILES, hydrogens last

CC(=O)C[C@@H]1CC[C@H]1c1ccc(C)cc1

Bonds of each atom but hydrogen, with their lengths:
C1: C2 1.507, H16 1.085, H17 1.091, H18 1.093
C2: C1 1.507, O3 1.212, C4 1.515
O3: C2 1.212
C4: C2 1.515, C5 1.519, H19 1.090, H20 1.093
C5: C4 1.519, C6 1.543, C8 1.555, H21 1.093
C6: C5 1.543, C7 1.544, H22 1.090, H23 1.088
C7: C6 1.544, C8 1.547, H24 1.088, H25 1.090
C8: C5 1.555, C7 1.547, C9 1.498, H26 1.092
C9: C8 1.498, C10 1.398, C15 1.392
C10: C9 1.398, C11 1.388, H27 1.083
C11: C10 1.388, C12 1.396, H28 1.083
C12: C11 1.396, C13 1.503, C14 1.392
C13: C12 1.503, H29 1.090, H30 1.090, H31 1.089
C14: C12 1.392, C15 1.393, H32 1.082
C15: C9 1.392, C14 1.393, H33 1.083

Double bond: C2=O3
Aromatic bonds: C9:C10, C9:C15, C10:C11, C11:C12, C12:C14, C14:C15

Angles: C1–C2–O3 121°, C1–C2–C4 117°, O3–C2–C4 121°, C2–C4–C5 112°, C4–C5–C6 119°, C4–C5–C8 118°, C6–C5–C8 88°, C5–C6–C7 88°, C6–C7–C8 88°, C5–C8–C7 88°, C5–C8–C9 119°, C7–C8–C9 122°, C8–C9–C10 122°, C8–C9–C15 120°, C10–C9–C15 118°, C9–C10–C11 121°, C10–C11–C12 121°, C11–C12–C13 121°, C11–C12–C14 118°, C13–C12–C14 121°, C12–C14–C15 121°, C9–C15–C14 121°

atom x y z
C1 1.199 -2.328 0.633
C2 0.024 -2.154 1.561
O3 -0.997 -2.791 1.415
C4 0.154 -1.124 2.664
C5 0.390 0.273 2.117
C6 0.196 1.489 3.047
C7 -0.404 2.249 1.844
C8 -0.692 0.882 1.180
C9 -0.555 0.678 -0.298
C10 0.471 1.283 -1.029
C11 0.633 1.021 -2.382
C12 -0.219 0.142 -3.053
C13 -0.040 -0.126 -4.521
C14 -1.239 -0.463 -2.325
C15 -1.406 -0.197 -0.968
H16 1.097 -3.260 0.086
H17 2.143 -2.306 1.179
H18 1.208 -1.500 -0.080
H19 -0.769 -1.148 3.244
H20 0.982 -1.411 3.317
H21 1.362 0.341 1.621
H22 -0.565 1.278 3.798
H23 1.075 1.905 3.534
H24 -1.253 2.907 2.018
H25 0.367 2.799 1.305
H26 -1.669 0.522 1.508
H27 1.155 1.965 -0.539
H28 1.435 1.503 -2.927
H29 -0.298 0.753 -5.112
H30 0.994 -0.383 -4.749
H31 -0.674 -0.948 -4.849
H32 -1.910 -1.154 -2.819
H33 -2.196 -0.695 -0.419